## Calculated geometry and vibrations of CC(C)(C)CC#CCCN, C9H17N (isolated molecules, Å, at the energy minimum)

27
CC(C)(C)CC#CCCN C9H17N
C -0.60 0.86 -1.73
C -1.42 -0.27 -1.09
C -2.51 -0.72 -2.06
C -2.05 0.22 0.21
C -0.51 -1.48 -0.80
C 0.60 -1.19 0.11
C 1.50 -0.94 0.87
C 2.59 -0.58 1.78
C 2.88 0.93 1.73
N 1.76 1.79 2.09
H -1.24 1.71 -1.95
H -0.14 0.52 -2.66
H 0.19 1.19 -1.06
H -3.10 -1.53 -1.62
H -3.18 0.11 -2.29
H -2.07 -1.08 -2.99
H -2.65 -0.56 0.67
H -2.70 1.08 0.01
H -1.29 0.53 0.92
H -0.10 -1.85 -1.75
H -1.11 -2.28 -0.38
H 3.49 -1.13 1.52
H 2.32 -0.86 2.80
H 3.20 1.20 0.73
H 3.71 1.15 2.41
H 0.97 1.58 1.50
H 1.46 1.61 3.04

Frequencies (harmonic, cm-1): 21, 49, 60, 117, 148, 211, 246, 267, 274, 282, 311, 322, 331, 384, 384, 398, 403, 487, 574, 746, 759, 855, 868, 902, 919, 938, 954, 954, 962, 1021, 1053, 1064, 1118, 1159, 1175, 1195, 1242, 1256, 1284, 1323, 1351, 1357, 1390, 1400, 1402, 1403, 1429, 1475, 1480, 1484, 1491, 1492, 1500, 1511, 1512, 1523, 1666, 2307, 3024, 3025, 3026, 3031, 3032, 3052, 3067, 3076, 3099, 3102, 3103, 3103, 3106, 3109, 3112, 3490, 3574
Zero-point energy: 153.4 kcal/mol
Entropy at 298.15 K (vibrations below 60 cm^-1 counted as 60): 461.0 J/(mol K)
Rotational constants (GHz): 2.404, 0.616, 0.562